**Calculated bond dissociation enthalpies (gas phase, 298.15 K, ±0.6 kcal/mol)**

COC1(Cl)CN(C(F)F)CC(C(F)(F)F)C1OC(F)(F)F

{"bond": "C-Cl", "radicals_formed": "CO[C]1CN(C(F)F)CC(C(F)(F)F)C1OC(F)(F)F + chlorine atom, [Cl]", "bond_dissociation_enthalpy_kcal_per_mol": 83.1}
{"bond": "C-O", "radicals_formed": "methyl radical, [CH3] + [O]C1(Cl)CN(C(F)F)CC(C(F)(F)F)C1OC(F)(F)F", "bond_dissociation_enthalpy_kcal_per_mol": 85.4}
{"bond": "C-O", "radicals_formed": "methoxy radical, C[O] + FC(F)N1C[C](Cl)C(OC(F)(F)F)C(C(F)(F)F)C1", "bond_dissociation_enthalpy_kcal_per_mol": 87.8}
{"bond": "C-N", "radicals_formed": "COC1(Cl)C[N]CC(C(F)(F)F)C1OC(F)(F)F + F[CH]F", "bond_dissociation_enthalpy_kcal_per_mol": 93.0}
{"bond": "C-H", "radicals_formed": "COC1(Cl)[CH]N(C(F)F)CC(C(F)(F)F)C1OC(F)(F)F + hydrogen atom, [H]", "bond_dissociation_enthalpy_kcal_per_mol": 94.0}
{"bond": "C-O", "radicals_formed": "COC1(Cl)[CH]C(C(F)(F)F)CN(C(F)F)C1 + [O]C(F)(F)F", "bond_dissociation_enthalpy_kcal_per_mol": 94.4}
{"bond": "C-H", "radicals_formed": "COC1(Cl)CN(C(F)F)[CH]C(C(F)(F)F)C1OC(F)(F)F + hydrogen atom, [H]", "bond_dissociation_enthalpy_kcal_per_mol": 96.8}
{"bond": "C-C", "radicals_formed": "COC1(Cl)CN(C(F)F)C[CH]C1OC(F)(F)F + F[C](F)F", "bond_dissociation_enthalpy_kcal_per_mol": 98.2}
{"bond": "C-H", "radicals_formed": "[CH2]OC1(Cl)CN(C(F)F)CC(C(F)(F)F)C1OC(F)(F)F + hydrogen atom, [H]", "bond_dissociation_enthalpy_kcal_per_mol": 99.5}
{"bond": "C-H", "radicals_formed": "COC1(Cl)CN(C(F)F)C[C](C(F)(F)F)C1OC(F)(F)F + hydrogen atom, [H]", "bond_dissociation_enthalpy_kcal_per_mol": 101.2}
{"bond": "C-H", "radicals_formed": "COC1(Cl)CN([C](F)F)CC(C(F)(F)F)C1OC(F)(F)F + hydrogen atom, [H]", "bond_dissociation_enthalpy_kcal_per_mol": 102.6}
{"bond": "C-O", "radicals_formed": "COC1(Cl)CN(C(F)F)CC(C(F)(F)F)C1[O] + F[C](F)F", "bond_dissociation_enthalpy_kcal_per_mol": 103.2}
{"bond": "C-H", "radicals_formed": "COC1(Cl)CN(C(F)F)CC(C(F)(F)F)[C]1OC(F)(F)F + hydrogen atom, [H]", "bond_dissociation_enthalpy_kcal_per_mol": 104.2}
{"bond": "C-F", "radicals_formed": "COC1(Cl)CN([CH]F)CC(C(F)(F)F)C1OC(F)(F)F + fluorine atom, [F]", "bond_dissociation_enthalpy_kcal_per_mol": 120.4}
{"bond": "C-F", "radicals_formed": "COC1(Cl)CN(C(F)F)CC(C(F)(F)F)C1O[C](F)F + fluorine atom, [F]", "bond_dissociation_enthalpy_kcal_per_mol": 127.2}
{"bond": "C-F", "radicals_formed": "COC1(Cl)CN(C(F)F)CC([C](F)F)C1OC(F)(F)F + fluorine atom, [F]", "bond_dissociation_enthalpy_kcal_per_mol": 127.9}

CN(COC(F)(F)F)C1CCCC2COCCC21B(O)O

{"bond": "C-N", "radicals_formed": "methyl radical, [CH3] + OB(O)C12CCOCC1CCCC2[N]COC(F)(F)F", "bond_dissociation_enthalpy_kcal_per_mol": 78.7}
{"bond": "C-N", "radicals_formed": "C[N]C1CCCC2COCCC21B(O)O + [CH2]OC(F)(F)F", "bond_dissociation_enthalpy_kcal_per_mol": 80.2}
{"bond": "C-N", "radicals_formed": "C[N]COC(F)(F)F + OB(O)C12[CH]CCCC1COCC2", "bond_dissociation_enthalpy_kcal_per_mol": 80.7}
{"bond": "C-B", "radicals_formed": "CN(COC(F)(F)F)C1CCCC2COCC[C]21 + O[B]O", "bond_dissociation_enthalpy_kcal_per_mol": 91.4}
{"bond": "C-H", "radicals_formed": "CN(COC(F)(F)F)[C]1CCCC2COCCC12B(O)O + hydrogen atom, [H]", "bond_dissociation_enthalpy_kcal_per_mol": 94.1}
{"bond": "C-H", "radicals_formed": "[CH2]N(COC(F)(F)F)C1CCCC2COCCC21B(O)O + hydrogen atom, [H]", "bond_dissociation_enthalpy_kcal_per_mol": 94.4}
{"bond": "C-H", "radicals_formed": "CN(COC(F)(F)F)C1CCC[C]2COCCC21B(O)O + hydrogen atom, [H]", "bond_dissociation_enthalpy_kcal_per_mol": 94.8}
{"bond": "C-H", "radicals_formed": "CN(COC(F)(F)F)C1CCCC2CO[CH]CC21B(O)O + hydrogen atom, [H]", "bond_dissociation_enthalpy_kcal_per_mol": 94.9}
{"bond": "C-O", "radicals_formed": "[CH2]N(C)C1CCCC2COCCC21B(O)O + [O]C(F)(F)F", "bond_dissociation_enthalpy_kcal_per_mol": 95.2}
{"bond": "C-H", "radicals_formed": "CN(COC(F)(F)F)C1CCCC2[CH]OCCC21B(O)O + hydrogen atom, [H]", "bond_dissociation_enthalpy_kcal_per_mol": 95.9}
{"bond": "C-H", "radicals_formed": "CN(COC(F)(F)F)C1CCCC2COC[CH]C21B(O)O + hydrogen atom, [H]", "bond_dissociation_enthalpy_kcal_per_mol": 96.6}
{"bond": "C-H", "radicals_formed": "CN(COC(F)(F)F)C1C[CH]CC2COCCC21B(O)O + hydrogen atom, [H]", "bond_dissociation_enthalpy_kcal_per_mol": 99.3}
{"bond": "C-H", "radicals_formed": "CN(COC(F)(F)F)C1CC[CH]C2COCCC21B(O)O + hydrogen atom, [H]", "bond_dissociation_enthalpy_kcal_per_mol": 99.6}
{"bond": "C-H", "radicals_formed": "CN(COC(F)(F)F)C1[CH]CCC2COCCC21B(O)O + hydrogen atom, [H]", "bond_dissociation_enthalpy_kcal_per_mol": 99.8}
{"bond": "C-H", "radicals_formed": "CN([CH]OC(F)(F)F)C1CCCC2COCCC21B(O)O + hydrogen atom, [H]", "bond_dissociation_enthalpy_kcal_per_mol": 101.0}
{"bond": "C-O", "radicals_formed": "CN(C[O])C1CCCC2COCCC21B(O)O + F[C](F)F", "bond_dissociation_enthalpy_kcal_per_mol": 105.4}
{"bond": "O-H", "radicals_formed": "CN(COC(F)(F)F)C1CCCC2COCCC21B([O])O + hydrogen atom, [H]", "bond_dissociation_enthalpy_kcal_per_mol": 113.4}
{"bond": "C-F", "radicals_formed": "CN(CO[C](F)F)C1CCCC2COCCC21B(O)O + fluorine atom, [F]", "bond_dissociation_enthalpy_kcal_per_mol": 129.1}
{"bond": "B-O", "radicals_formed": "CN(COC(F)(F)F)C1CCCC2COCCC21[B]O + hydroxyl radical, [OH]", "bond_dissociation_enthalpy_kcal_per_mol": 148.4}

C=CCSC=Cc1ccccc1

{"bond": "C-S", "radicals_formed": "allyl radical, [CH2]C=C + [S]C=Cc1ccccc1", "bond_dissociation_enthalpy_kcal_per_mol": 50.4}
{"bond": "C-H", "radicals_formed": "C=C[CH]SC=Cc1ccccc1 + hydrogen atom, [H]", "bond_dissociation_enthalpy_kcal_per_mol": 82.5}
{"bond": "C-S", "radicals_formed": "C=CC[S] + [CH]=Cc1ccccc1", "bond_dissociation_enthalpy_kcal_per_mol": 87.3}
{"bond": "C-C", "radicals_formed": "vinyl radical, [CH]=C + [CH2]SC=Cc1ccccc1", "bond_dissociation_enthalpy_kcal_per_mol": 94.1}
{"bond": "C-H", "radicals_formed": "C=CCS[C]=Cc1ccccc1 + hydrogen atom, [H]", "bond_dissociation_enthalpy_kcal_per_mol": 102.7}
{"bond": "C-H", "radicals_formed": "C=CCSC=[C]c1ccccc1 + hydrogen atom, [H]", "bond_dissociation_enthalpy_kcal_per_mol": 104.5}
{"bond": "C-H", "radicals_formed": "C=[C]CSC=Cc1ccccc1 + hydrogen atom, [H]", "bond_dissociation_enthalpy_kcal_per_mol": 107.7}
{"bond": "C-H", "radicals_formed": "C=CCSC=Cc1[c]cccc1 + hydrogen atom, [H]", "bond_dissociation_enthalpy_kcal_per_mol": 110.5}
{"bond": "C-H", "radicals_formed": "[CH]=CCSC=Cc1ccccc1 + hydrogen atom, [H]", "bond_dissociation_enthalpy_kcal_per_mol": 111.6}
{"bond": "C-H", "radicals_formed": "C=CCSC=Cc1c[c]ccc1 + hydrogen atom, [H]", "bond_dissociation_enthalpy_kcal_per_mol": 112.6}
{"bond": "C-H", "radicals_formed": "C=CCSC=Cc1cc[c]cc1 + hydrogen atom, [H]", "bond_dissociation_enthalpy_kcal_per_mol": 113.0}
{"bond": "C-C", "radicals_formed": "[CH]=CSCC=C + phenyl radical, [c]1ccccc1", "bond_dissociation_enthalpy_kcal_per_mol": 116.9}

NC(C(=O)NCF)c1ccncc1

{"bond": "C-C", "radicals_formed": "N[CH]c1ccncc1 + O=[C]NCF", "bond_dissociation_enthalpy_kcal_per_mol": 69.8}
{"bond": "C-N", "radicals_formed": "amino radical, [NH2] + O=C([CH]c1ccncc1)NCF", "bond_dissociation_enthalpy_kcal_per_mol": 76.3}
{"bond": "C-H", "radicals_formed": "N[C](C(=O)NCF)c1ccncc1 + hydrogen atom, [H]", "bond_dissociation_enthalpy_kcal_per_mol": 79.5}
{"bond": "C-C", "radicals_formed": "N[CH]C(=O)NCF + [c]1ccncc1", "bond_dissociation_enthalpy_kcal_per_mol": 84.4}
{"bond": "C-N", "radicals_formed": "NC([C]=O)c1ccncc1 + [NH]CF", "bond_dissociation_enthalpy_kcal_per_mol": 98.6}
{"bond": "C-H", "radicals_formed": "NC(C(=O)N[CH]F)c1ccncc1 + hydrogen atom, [H]", "bond_dissociation_enthalpy_kcal_per_mol": 98.6}
{"bond": "N-H", "radicals_formed": "[NH]C(C(=O)NCF)c1ccncc1 + hydrogen atom, [H]", "bond_dissociation_enthalpy_kcal_per_mol": 102.1}
{"bond": "C-N", "radicals_formed": "[NH]C(=O)C(N)c1ccncc1 + [CH2]F", "bond_dissociation_enthalpy_kcal_per_mol": 104.1}
{"bond": "C-H", "radicals_formed": "NC(C(=O)NCF)c1c[c]ncc1 + hydrogen atom, [H]", "bond_dissociation_enthalpy_kcal_per_mol": 107.8}
{"bond": "C-F", "radicals_formed": "[CH2]NC(=O)C(N)c1ccncc1 + fluorine atom, [F]", "bond_dissociation_enthalpy_kcal_per_mol": 108.8}
{"bond": "N-H", "radicals_formed": "NC(C(=O)[N]CF)c1ccncc1 + hydrogen atom, [H]", "bond_dissociation_enthalpy_kcal_per_mol": 112.4}
{"bond": "C-H", "radicals_formed": "NC(C(=O)NCF)c1[c]cncc1 + hydrogen atom, [H]", "bond_dissociation_enthalpy_kcal_per_mol": 114.2}

NCC(=O)NCF

{"bond": "C-H", "radicals_formed": "N[CH]C(=O)NCF + hydrogen atom, [H]", "bond_dissociation_enthalpy_kcal_per_mol": 82.4}
{"bond": "C-C", "radicals_formed": "[CH2]N + O=[C]NCF", "bond_dissociation_enthalpy_kcal_per_mol": 83.4}
{"bond": "C-N", "radicals_formed": "amino radical, [NH2] + [CH2]C(=O)NCF", "bond_dissociation_enthalpy_kcal_per_mol": 84.4}
{"bond": "C-N", "radicals_formed": "NC[C]=O + [NH]CF", "bond_dissociation_enthalpy_kcal_per_mol": 96.8}
{"bond": "C-H", "radicals_formed": "NCC(=O)N[CH]F + hydrogen atom, [H]", "bond_dissociation_enthalpy_kcal_per_mol": 98.4}
{"bond": "N-H", "radicals_formed": "[NH]CC(=O)NCF + hydrogen atom, [H]", "bond_dissociation_enthalpy_kcal_per_mol": 100.1}
{"bond": "C-N", "radicals_formed": "[NH]C(=O)CN + [CH2]F", "bond_dissociation_enthalpy_kcal_per_mol": 102.7}
{"bond": "C-F", "radicals_formed": "[CH2]NC(=O)CN + fluorine atom, [F]", "bond_dissociation_enthalpy_kcal_per_mol": 108.9}
{"bond": "N-H", "radicals_formed": "NCC(=O)[N]CF + hydrogen atom, [H]", "bond_dissociation_enthalpy_kcal_per_mol": 111.3}